Bonds broken and formed, calculated (isolated molecules, 298.15 K, bond dissociation enthalpies in kJ/mol, ±1.9 kJ/mol):

CSCPC(C)=O + Cl (hydrogen chloride) → CC(=O)PCSCCl + [H][H] (hydrogen): ΔH 77.2 kJ/mol
  broken: C-H in CSCPC(C)=O 394.0, Cl-H in Cl (hydrogen chloride) 431.1
  formed: C-Cl in CC(=O)PCSCCl 312.5, H-H in [H][H] (hydrogen) 435.4

CSCPSC + C (methane) → CPCSC + CS (methanethiol): ΔH 50.0 kJ/mol
  broken: P-S in CSCPSC 280.6, C-H in C (methane) 438.0
  formed: P-C in CPCSC 308.3, S-H in CS (methanethiol) 360.3